Proton affinities, calculated (isolated molecules, 298.15 K, ±0.5 kcal/mol)

CC(C)(C)c1ccc(N)s1

{"ion_formed": "CC(C)(C)c1ccc([NH3+])s1", "atom": "N", "proton_affinity_kcal_per_mol": 210.4}

CC(C)(C)c1ccc(S(C)(=O)=O)s1

{"ion_formed": "CC(C)(C)c1ccc(S(C)(=O)=[OH+])s1", "atom": "O", "proton_affinity_kcal_per_mol": 200.4}